## Calculated geometry (isolated molecules, Å, at the energy minimum)

25
C8H13F3O
H 0.890 1.655 -0.270
C 1.069 0.309 2.150
C -1.243 0.359 -1.547
F 1.175 -0.855 2.805
H -0.952 0.250 1.706
H -2.143 -0.949 -0.106
H -2.153 1.629 -0.075
C -1.230 -0.915 -0.709
H -0.074 2.431 0.971
H -1.231 -1.796 -1.346
C 1.278 -1.201 -0.513
H -2.126 0.367 -2.188
O 1.105 -2.348 -1.338
H -0.376 0.374 -2.212
H 1.952 -2.565 -1.728
H -0.160 -1.849 0.891
H 2.091 -1.365 0.195
C -0.038 1.574 0.297
H 1.532 -0.330 -1.122
C -1.227 1.596 -0.657
H -1.199 2.504 -1.260
F 2.277 0.571 1.625
F 0.842 1.255 3.072
C -0.029 -0.983 0.240
C -0.031 0.281 1.115

Structure: OC[C@@H]1CCCC[C@@H]1C(F)(F)F

26
C8H16O2
H -2.055 -1.713 0.514
H -0.402 0.521 -2.075
C 0.032 2.236 -0.837
H -1.830 1.335 -1.459
H 2.385 0.474 0.990
C -1.815 -1.144 -0.388
H -0.145 -1.195 2.238
H 0.259 -3.389 1.606
H 0.945 1.262 1.617
H 2.014 2.684 -0.099
O 0.257 -2.740 0.902
C -0.883 0.016 -0.048
C 1.431 1.815 -0.406
H -0.448 2.779 -0.017
C 1.375 0.794 0.724
O -1.294 -2.005 -1.384
H 1.570 -1.486 1.895
C 0.536 -0.425 0.340
H -1.318 0.524 0.825
C -0.817 1.022 -1.196
H -2.749 -0.742 -0.783
C 0.571 -1.458 1.452
H 0.087 2.924 -1.682
H 1.000 -0.890 -0.537
H 1.950 1.368 -1.259
H -0.656 -2.567 -0.933

Structure: OC[C@@H]1CCCC[C@H]1CO

35
C14H20O
H 2.143 -1.127 -0.803
C 1.392 2.474 1.133
C -1.374 -1.446 1.926
C 1.620 1.436 0.053
H -1.970 -3.087 3.169
H -3.737 -2.943 -0.727
C -0.714 0.438 0.397
C 1.396 2.055 -1.326
H 2.673 1.135 0.114
C -2.082 -2.608 2.206
H 2.117 3.284 1.007
C 0.790 0.157 0.251
H 2.025 2.942 -1.437
C -2.936 -3.154 1.252
C 0.872 -0.216 -2.265
C -3.075 -2.528 0.020
C -1.505 -0.808 0.691
C 1.697 1.055 -2.437
O 1.550 1.856 2.405
H -0.714 -1.023 2.673
H -3.488 -4.057 1.470
H 0.391 2.905 1.038
H -0.859 1.144 1.216
H -0.188 0.018 -2.404
H 1.132 -0.942 -3.036
H 0.495 -1.727 -0.764
H -2.475 -0.880 -1.217
C 1.095 -0.824 -0.884
H 2.759 0.796 -2.403
C -2.362 -1.364 -0.255
H 1.511 1.505 -3.413
H 1.459 2.529 3.081
H 0.359 2.395 -1.414
H 1.115 -0.298 1.189
H -1.111 0.908 -0.505

Structure: OC[C@@H]1CCCC[C@@H]1Cc1ccccc1

22
C7H13FO
H -1.569 -0.305 -0.668
O 0.889 -2.566 -1.033
F 0.894 -1.117 1.363
H 1.536 1.449 1.098
H -1.098 -1.246 1.508
H 0.973 2.426 -1.112
H 1.245 -2.449 -0.149
H 0.396 2.769 1.294
C -0.427 -2.050 -1.030
H -0.258 0.773 2.667
H -0.733 2.133 -0.822
H -0.751 -2.060 -2.070
H -1.100 -2.707 -0.467
C 0.273 1.755 -0.614
H 0.215 0.332 -2.248
C -0.538 -0.630 -0.482
C -0.373 -0.586 1.028
C 0.511 1.763 0.892
C 0.412 0.344 -1.175
C -0.453 0.814 1.596
H -1.481 1.165 1.465
H 1.437 -0.005 -1.041

Structure: OC[C@@H]1CCCC[C@@H]1F